Relaxed molecules: calculated positions (Å); atoms in no particular order

atom	x (Å)	y (Å)	z (Å)
H1	-1.613	2.106	-0.697
C2	0.934	1.066	-0.609
H3	4.047	-2.378	-1.135
C4	1.354	-0.309	-1.067
H5	-2.885	0.882	3.194
C6	2.655	-0.765	-0.873
C7	0.803	-2.425	-2.103
C8	-2.370	1.551	1.223
H9	-0.665	-0.166	3.593
C10	-0.143	1.025	0.447
H11	2.397	-3.860	-2.233
C12	-0.873	0.331	2.656
O13	-4.026	2.714	-0.031
H14	1.061	-0.085	1.836
H15	3.380	-0.118	-0.397
C16	-1.384	1.604	0.234
C17	0.430	-1.155	-1.684
C18	0.099	0.382	1.668
C19	-3.695	2.161	0.993
H20	1.807	1.592	-0.215
C21	2.108	-2.872	-1.907
C22	3.032	-2.039	-1.291
H23	-0.588	-0.815	-1.831
H24	-4.398	2.079	1.842
H25	0.573	1.645	-1.460
C26	-2.116	0.917	2.434
H27	0.077	-3.067	-2.582

Bonds of each atom but hydrogen, with their lengths:
C2: C4 1.509, C10 1.509, H20 1.093, H25 1.091
C4: C2 1.509, C6 1.392, C17 1.396
C6: C4 1.392, H15 1.082, C22 1.393
C7: C17 1.388, C21 1.393, H27 1.081
C8: C16 1.398, C19 1.477, C26 1.390
C10: C2 1.509, C16 1.386, C18 1.401
C12: H9 1.081, C18 1.387, C26 1.392
O13: C19 1.210
C16: H1 1.082, C8 1.398, C10 1.386
C17: C4 1.396, C7 1.388, H23 1.083
C18: C10 1.401, C12 1.387, H14 1.082
C19: C8 1.477, O13 1.210, H24 1.105
C21: C7 1.393, H11 1.080, C22 1.388
C22: H3 1.081, C6 1.393, C21 1.388
C26: H5 1.082, C8 1.390, C12 1.392

Double bond: O13=C19
Aromatic bonds: C4:C6, C4:C17, C6:C22, C7:C17, C7:C21, C8:C16, C8:C26, C10:C16, C10:C18, C12:C18, C12:C26, C21:C22

SMILES: O=Cc1cccc(Cc2ccccc2)c1

Atoms in the order of the SMILES: O13, C19, C8, C26, C12, C18, C10, C2, C4, C6, C22, C21, C7, C17, C16

atom	x (Å)	y (Å)	z (Å)
H1	-2.146	-0.084	1.140
H2	0.789	-1.011	-5.331
C3	-1.331	1.425	2.435
C4	1.500	-1.022	-2.038
H5	0.926	-4.296	-2.586
C6	-2.424	-0.421	3.321
C7	0.918	0.489	-0.349
H8	2.583	1.314	0.779
H9	1.403	0.543	-3.488
S10	-1.229	1.688	4.136
H11	-1.098	2.182	0.481
H12	-2.974	-1.349	3.312
O13	-0.882	3.735	1.855
C14	0.951	-1.393	-4.333
H15	0.550	-3.431	-4.873
H16	1.327	2.791	2.190
C17	-2.076	0.237	4.466
O18	1.908	-0.160	-1.020
C19	1.370	-2.372	-1.760
C20	-0.687	2.379	1.470
H21	1.539	-2.727	-0.754
O22	-0.252	0.336	-0.590
H23	-2.291	-0.040	5.484
C24	0.817	-2.753	-4.075
C25	0.802	2.187	1.458
C26	1.294	-0.516	-3.311
C27	-1.994	0.263	2.151
C28	1.027	-3.240	-2.790
C29	1.510	1.364	0.678
H30	-1.828	3.881	1.940

Bonds of each atom but hydrogen, with their lengths:
C3: S10 1.724, C20 1.502, C27 1.368
C4: O18 1.395, C19 1.384, C26 1.385
C6: H12 1.079, C17 1.366, C27 1.422
C7: O18 1.361, O22 1.204, C29 1.473
S10: C3 1.724, C17 1.712
O13: C20 1.423, H30 0.961
C14: H2 1.081, C24 1.391, C26 1.390
C17: C6 1.366, S10 1.712, H23 1.077
O18: C4 1.395, C7 1.361
C19: C4 1.384, H21 1.080, C28 1.390
C20: C3 1.502, H11 1.089, O13 1.423, C25 1.501
O22: C7 1.204
C24: C14 1.391, H15 1.081, C28 1.390
C25: H16 1.085, C20 1.501, C29 1.337
C26: C4 1.385, H9 1.079, C14 1.390
C27: H1 1.080, C3 1.368, C6 1.422
C28: H5 1.080, C19 1.390, C24 1.390
C29: C7 1.473, H8 1.079, C25 1.337

Double bonds: C7=O22, C25=C29
Aromatic bonds: C3:S10, C3:C27, C4:C19, C4:C26, C6:C17, C6:C27, S10:C17, C14:C24, C14:C26, C19:C28, C24:C28

C20 [C@H]: H11, O13, C3 anticlockwise seen from C25
C29=C25 Z: C7 and C20 on the same side

SMILES: O=C(/C=C\[C@H](O)c1cccs1)Oc1ccccc1

Atoms in the order of the SMILES: O22, C7, C29, C25, C20, O13, C3, C27, C6, C17, S10, O18, C4, C26, C14, C24, C28, C19

atom	x (Å)	y (Å)	z (Å)
H1	-0.437	1.283	2.023
C2	-0.291	2.069	1.297
H3	0.090	2.202	-0.880
H4	-1.683	-0.026	0.269
H5	0.654	-3.729	-1.107
C6	0.884	-2.745	-0.729
C7	-0.027	-1.780	-0.885
O8	0.182	-0.504	-0.480
H9	0.516	2.749	1.519
C10	2.210	-2.620	-0.081
H11	-1.521	3.658	0.345
C12	-1.505	2.611	0.601
C13	-0.977	0.344	-0.478
H14	-2.464	2.193	0.867
H15	-0.980	-1.971	-1.365
O16	2.544	-1.416	0.423
H17	-1.443	0.293	-1.464
H18	1.826	-0.788	0.266
O19	2.965	-3.552	0.003
C20	-0.543	1.728	-0.143

Bonds of each atom but hydrogen, with their lengths:
C2: H1 1.080, H9 1.078, C12 1.501, C20 1.501
C6: H5 1.079, C7 1.336, C10 1.481
C7: C6 1.336, O8 1.355, H15 1.084
O8: C7 1.355, C13 1.436
C10: C6 1.481, O16 1.347, O19 1.202
C12: C2 1.501, H11 1.078, H14 1.079, C20 1.503
C13: H4 1.092, O8 1.436, H17 1.092, C20 1.489
O16: C10 1.347, H18 0.967
O19: C10 1.202
C20: C2 1.501, H3 1.081, C12 1.503, C13 1.489

Double bonds: C6=C7, C10=O19

C6=C7 Z: C10 and O8 on the same side

SMILES: O=C(O)/C=C\OCC1CC1

Atoms in the order of the SMILES: O19, C10, O16, C6, C7, O8, C13, C20, C2, C12

atom	x (Å)	y (Å)	z (Å)
H1	2.089	-1.971	1.232
H2	1.131	-1.144	-2.311
H3	-0.039	3.639	-0.100
H4	-0.674	-1.027	1.041
C5	0.088	-0.254	0.892
H6	1.847	0.044	-0.315
Si7	-0.782	1.404	0.665
O8	3.389	-1.745	-1.525
C9	1.064	-0.707	-0.198
C10	2.914	-2.417	-0.639
H11	0.015	0.137	-1.892
C12	0.389	-0.838	-1.575
H13	-2.020	1.004	-1.477
C14	-0.720	-1.792	-1.576
C15	-1.626	-2.587	-1.551
H16	-2.052	1.232	2.788
C17	0.427	2.655	-0.022
H18	-2.966	0.511	-0.080
H19	-0.528	2.081	3.042
H20	0.780	2.380	-1.017
H21	-2.809	2.223	-0.477
H22	3.362	-3.395	-0.386
C23	-1.365	1.960	2.352
H24	0.636	-0.187	1.839
H25	1.010	-2.844	0.178
H26	-2.429	-3.282	-1.549
C27	-2.276	1.270	-0.451
H28	1.301	2.754	0.624
C29	1.731	-2.019	0.197
H30	-1.889	2.915	2.291

Bonds of each atom but hydrogen, with their lengths:
C5: H4 1.096, Si7 1.886, C9 1.532, H24 1.096
Si7: C5 1.886, C17 1.870, C23 1.869, C27 1.870
O8: C10 1.209
C9: C5 1.532, H6 1.091, C12 1.539, C29 1.524
C10: O8 1.209, H22 1.105, C29 1.502
C12: H2 1.089, C9 1.539, H11 1.091, C14 1.463
C14: C12 1.463, C15 1.206
C15: C14 1.206, H26 1.062
C17: H3 1.092, Si7 1.870, H20 1.091, H28 1.091
C23: Si7 1.869, H16 1.092, H19 1.091, H30 1.091
C27: Si7 1.870, H13 1.090, H18 1.091, H21 1.092
C29: H1 1.096, C9 1.524, C10 1.502, H25 1.096

Double bond: O8=C10
Triple bond: C14#C15

C9 [C@H]: H6, C29, C5 anticlockwise seen from C12

SMILES: C#CC[C@H](CC=O)C[Si](C)(C)C

Atoms in the order of the SMILES: C15, C14, C12, C9, C29, C10, O8, C5, Si7, C27, C23, C17

atom	x (Å)	y (Å)	z (Å)
H1	-2.379	1.789	-1.469
C2	-0.371	-0.699	2.025
H3	3.663	0.064	0.739
H4	-1.491	-0.011	-2.617
O5	-1.990	1.981	-2.333
C6	0.004	0.928	-1.386
C7	-1.019	0.973	-2.514
H8	-0.510	1.196	-3.451
H9	-3.460	0.502	1.417
H10	1.561	-2.709	0.559
H11	-2.203	-0.744	3.165
C12	-1.712	-0.428	2.257
H13	0.401	1.936	-1.239
H14	0.218	-1.240	2.754
C15	1.660	-0.571	0.581
H16	2.385	1.238	1.385
C17	0.228	-0.267	0.846
C18	-2.413	0.268	1.284
H19	1.433	-1.973	-1.025
C20	1.941	-1.897	-0.062
N21	-1.859	0.688	0.145
C22	-0.564	0.427	-0.083
C23	2.620	0.291	0.920
H24	0.847	0.302	-1.681
H25	3.008	-2.043	-0.217

Bonds of each atom but hydrogen, with their lengths:
C2: C12 1.388, H14 1.082, C17 1.391
O5: H1 0.967, C7 1.411
C6: C7 1.523, H13 1.093, C22 1.507, H24 1.091
C7: H4 1.096, O5 1.411, C6 1.523, H8 1.089
C12: C2 1.388, H11 1.080, C18 1.387
C15: C17 1.488, C20 1.500, C23 1.334
C17: C2 1.391, C15 1.488, C22 1.404
C18: H9 1.081, C12 1.387, N21 1.334
C20: H10 1.091, C15 1.500, H19 1.091, H25 1.088
N21: C18 1.334, C22 1.341
C22: C6 1.507, C17 1.404, N21 1.341
C23: H3 1.083, C15 1.334, H16 1.081

Double bond: C15=C23
Aromatic bonds: C2:C12, C2:C17, C12:C18, C17:C22, C18:N21, N21:C22

SMILES: C=C(C)c1cccnc1CCO

Atoms in the order of the SMILES: C23, C15, C20, C17, C2, C12, C18, N21, C22, C6, C7, O5

atom	x (Å)	y (Å)	z (Å)
H1	-2.974	-0.509	2.374
H2	-1.693	0.628	2.785
H3	-2.051	0.526	0.298
C4	0.188	-1.146	-1.479
N5	2.734	0.902	-3.246
H6	0.575	-0.747	1.183
H7	2.532	-0.493	-0.398
O8	-0.212	1.194	-1.369
C9	-0.004	0.029	0.677
H10	0.240	0.984	1.148
H11	-1.375	-1.106	2.804
H12	-1.730	-1.197	0.323
H13	0.051	1.262	-2.293
C14	1.999	0.370	-0.792
C15	-1.908	-0.313	2.278
C16	2.454	0.653	-2.152
C17	0.477	0.124	-0.768
N18	-0.021	-2.143	-2.024
H19	2.211	1.234	-0.164
C20	-1.492	-0.252	0.816

Bonds of each atom but hydrogen, with their lengths:
C4: C17 1.484, N18 1.155
N5: C16 1.156
O8: H13 0.963, C17 1.407
C9: H6 1.092, H10 1.092, C17 1.526, C20 1.521
C14: H7 1.088, C16 1.462, C17 1.542, H19 1.089
C15: H1 1.088, H2 1.090, H11 1.091, C20 1.521
C16: N5 1.156, C14 1.462
C17: C4 1.484, O8 1.407, C9 1.526, C14 1.542
N18: C4 1.155
C20: H3 1.089, C9 1.521, H12 1.092, C15 1.521

Triple bonds: C4#N18, N5#C16

SMILES: CCC[C@](O)(C#N)CC#N

Atoms in the order of the SMILES: C15, C20, C9, C17, O8, C4, N18, C14, C16, N5